## Vibrations (calculated, gas phase, harmonic)

### C=C[C@@H]1CNCC[C@@H](NC(=O)c2ncno2)[C@H]1SCSC, C13H20N4O2S2

Frequencies (harmonic, cm-1): 27, 32, 33, 38, 65, 69, 80, 86, 118, 132, 135, 167, 179, 195, 216, 222, 241, 244, 276, 290, 316, 331, 349, 365, 406, 421, 472, 487, 542, 598, 627, 646, 653, 663, 673, 719, 724, 764, 768, 775, 810, 836, 840, 854, 902, 918, 923, 926, 937, 951, 967, 972, 989, 994, 1011, 1016, 1032, 1042, 1046, 1090, 1128, 1166, 1167, 1181, 1184, 1192, 1214, 1220, 1230, 1252, 1270, 1273, 1284, 1297, 1310, 1323, 1325, 1351, 1363, 1367, 1378, 1387, 1392, 1424, 1433, 1460, 1473, 1485, 1493, 1497, 1500, 1509, 1524, 1548, 1629, 1686, 1760, 2981, 2990, 3008, 3043, 3045, 3051, 3054, 3068, 3085, 3097, 3114, 3114, 3139, 3152, 3152, 3165, 3238, 3274, 3540, 3557
Zero-point energy: 9.097 eV
Entropy at 298.15 K (vibrations below 60 cm^-1 counted as 60): 644.2 J/(mol K)
Rotational constants (GHz): 0.315, 0.203, 0.153

### C=C[C@@H]1CNCC[C@H](NC(=O)c2ncno2)[C@H]1SCSC, C13H20N4O2S2

Frequencies (harmonic, cm-1): 25, 34, 40, 46, 52, 64, 78, 91, 98, 134, 145, 162, 167, 184, 199, 220, 232, 242, 272, 292, 316, 328, 341, 354, 400, 420, 456, 515, 562, 585, 634, 646, 661, 667, 712, 726, 740, 766, 772, 803, 809, 817, 828, 851, 881, 890, 920, 925, 927, 940, 943, 975, 977, 991, 1020, 1021, 1021, 1043, 1059, 1078, 1113, 1145, 1179, 1182, 1190, 1197, 1225, 1231, 1239, 1260, 1265, 1268, 1288, 1312, 1326, 1337, 1343, 1353, 1364, 1386, 1388, 1396, 1410, 1421, 1429, 1458, 1473, 1483, 1491, 1493, 1500, 1506, 1526, 1551, 1604, 1690, 1752, 2974, 2990, 3001, 3038, 3042, 3054, 3064, 3064, 3081, 3104, 3109, 3119, 3126, 3131, 3147, 3161, 3246, 3274, 3513, 3554
Zero-point energy: 9.092 eV
Entropy at 298.15 K (vibrations below 60 cm^-1 counted as 60): 648.0 J/(mol K)
Rotational constants (GHz): 0.422, 0.171, 0.147